Geometry, computed (isolated molecules, Å, at the energy minimum):

24
C6H13NO4
C 0.314 1.835 -1.579
O 1.101 -1.385 -0.311
H -2.948 -0.249 -0.842
H 3.117 -2.085 1.160
H -0.688 3.093 -0.343
H 0.441 3.848 -1.235
H -1.577 1.044 -2.209
H -2.691 -0.057 0.928
H 1.117 1.533 -0.898
H 0.729 1.871 -2.586
O -1.242 0.704 -0.203
H -0.918 -2.903 1.274
H 2.887 -0.336 1.312
N -0.274 3.135 -1.266
H -0.337 -0.194 -1.834
O 1.279 -1.495 1.926
C -0.859 -1.837 1.051
C 2.690 -1.298 1.776
H -1.165 -1.287 1.944
C -2.216 -0.270 -0.033
O -1.707 -1.581 -0.034
H 3.098 -1.330 2.780
C 0.599 -1.527 0.769
C -0.750 0.771 -1.546
SMILES: COC(=O)COCOCCN